## Calculated electron affinities of radicals (gas phase, 298.15 K, ±2 kJ/mol)

radical	anion	electron affinity (kJ/mol)
CCCC([NH])CNC(C)=O	CCCC([NH-])CNC(C)=O	155
[CH2]C(=O)NCC(N)CCC	[CH2-]C(=O)NCC(N)CCC	161
CCCC(N)C[N]C(C)=O	CCCC(N)C[N-]C(C)=O	269